Dissociation curves (computed, gas phase, molecules kept rigid in the shapes that they have in contact, zero with the same shapes far apart, machine-learned potential, ±0.1 kcal/mol)

O=C(O)N(F)[SiH3] and COC=O, H···O

{"distance_angstrom": 1.41, "interaction_energy_kcal_per_mol": -0.9}
{"distance_angstrom": 1.61, "interaction_energy_kcal_per_mol": -6.6}
{"distance_angstrom": 1.81, "interaction_energy_kcal_per_mol": -7.8}
{"distance_angstrom": 2.01, "interaction_energy_kcal_per_mol": -7.2}
{"distance_angstrom": 2.21, "interaction_energy_kcal_per_mol": -6.1}
{"distance_angstrom": 2.51, "interaction_energy_kcal_per_mol": -4.4}
{"distance_angstrom": 2.81, "interaction_energy_kcal_per_mol": -3.0}
{"distance_angstrom": 3.31, "interaction_energy_kcal_per_mol": -1.7}
{"distance_angstrom": 3.81, "interaction_energy_kcal_per_mol": -0.9}
{"distance_angstrom": 4.81, "interaction_energy_kcal_per_mol": -0.3}
{"distance_angstrom": 5.81, "interaction_energy_kcal_per_mol": -0.1}
{"distance_angstrom": 7.81, "interaction_energy_kcal_per_mol": 0.0}

C[C@@H](F)S and Br, S···Br

{"distance_angstrom": 3.41, "interaction_energy_kcal_per_mol": -1.9}
{"distance_angstrom": 3.61, "interaction_energy_kcal_per_mol": -3.7}
{"distance_angstrom": 3.81, "interaction_energy_kcal_per_mol": -4.2}
{"distance_angstrom": 4.01, "interaction_energy_kcal_per_mol": -3.9}
{"distance_angstrom": 4.21, "interaction_energy_kcal_per_mol": -3.4}
{"distance_angstrom": 4.51, "interaction_energy_kcal_per_mol": -2.5}
{"distance_angstrom": 4.81, "interaction_energy_kcal_per_mol": -1.8}
{"distance_angstrom": 5.31, "interaction_energy_kcal_per_mol": -1.0}
{"distance_angstrom": 5.81, "interaction_energy_kcal_per_mol": -0.5}
{"distance_angstrom": 6.81, "interaction_energy_kcal_per_mol": -0.1}
{"distance_angstrom": 7.81, "interaction_energy_kcal_per_mol": 0.0}
{"distance_angstrom": 9.81, "interaction_energy_kcal_per_mol": 0.0}